**Conformers, computed (isolated molecules, atoms numbered as in the SMILES, hydrogens last, machine-learned potential, ±0.4 kJ/mol)**

**C[S@](=O)[N@@]1C[C@@H]1c1ccc(N)cc1**

conformer: shape | energy above the lowest (kJ/mol)
- 1: C1-S2-N4-C5 87°; C5-C6-C7-C8 -48°; C9-C10-N11-H22 157° | 0.00
- 2: C1-S2-N4-C5 -160°; C5-C6-C7-C8 -47°; C9-C10-N11-H22 -27° | 15.03

**C[S@](=O)[N@]1C[C@H]1c1ccco1**

- 1: C1-S2-N4-C5 154°; C5-C6-C7-C8 -160° | 0.00
- 2: C1-S2-N4-C5 154°; C5-C6-C7-C8 66° | 1.73

**C[S@](=O)[N@@]1C[C@H]1c1ccco1**

- 1: C1-S2-N4-C5 109°; C5-C6-C7-C8 2° | 0.00
- 2: C1-S2-N4-C5 98°; C5-C6-C7-C8 153° | 2.81

**C[S@](=O)[N@@]1C[C@@H]1c1ccco1**

- 1: C1-S2-N4-C5 87°; C5-C6-C7-C8 158° | 0.00
- 2: C1-S2-N4-C5 87°; C5-C6-C7-C8 -70° | 1.41
- 3: C1-S2-N4-C5 89°; C5-C6-C7-C8 17° | 3.27